Computed bond lengths and angles (isolated molecules, atoms numbered as in the SMILES, hydrogens last)

CSc1cc(N(C)C)on1

bond	length (Å)
C1-S2	1.800
S2-C3	1.739
C3:C4	1.421
C4:C5	1.366
C5-N6	1.365
N6-C7	1.449
N6-C8	1.454
C5:O9	1.341
O9:N10	1.419
N10:C3	1.310

angle	value (degrees)
C1-S2-C3	99.8
S2-C3-C4	125.0
S2-C3-N10	121.9
C4-C3-N10	113.1
C3-C4-C5	102.9
C4-C5-N6	132.4
C4-C5-O9	110.7
N6-C5-O9	116.9
C5-N6-C7	114.8
C5-N6-C8	117.2
C7-N6-C8	115.1
C5-O9-N10	108.7
O9-N10-C3	104.6

CP(C)c1nccc(C(F)(F)F)n1

bond	length (Å)
C1-P2	1.832
P2-C3	1.832
P2-C4	1.831
C4:N5	1.343
N5:C6	1.330
C6:C7	1.390
C7:C8	1.382
C8-C9	1.513
C9-F10	1.332
C9-F11	1.337
C9-F12	1.331
C8:N13	1.329
N13:C4	1.339

angle	value (degrees)
C1-P2-C3	101.1
C1-P2-C4	99.2
C3-P2-C4	99.4
P2-C4-N5	117.6
P2-C4-N13	117.1
N5-C4-N13	125.2
C4-N5-C6	116.7
N5-C6-C7	122.7
C6-C7-C8	115.5
C7-C8-C9	121.8
C7-C8-N13	123.4
C9-C8-N13	114.9
C8-C9-F10	111.2
C8-C9-F11	111.1

O[C@@H]([C@@H]1CS[C@@H]2CCS[C@H]2C1)[C@@H]1CCCCCCN1

bond	length (Å)
O1-C2	1.435
C2-C3	1.526
C3-C4	1.531
C4-S5	1.816
S5-C6	1.803
C6-C7	1.518
C7-C8	1.532
C8-S9	1.834
S9-C10	1.823
C10-C11	1.518
C2-C12	1.531
C12-C13	1.540
C13-C14	1.535
C14-C15	1.533
C15-C16	1.525
C16-C17	1.523
C17-C18	1.533
C18-N19	1.457
C11-C3	1.533
N19-C12	1.452
C10-C6	1.520

angle	value (degrees)
O1-C2-C3	105.2
O1-C2-C12	110.2
C3-C2-C12	114.7
C2-C3-C4	110.5
C2-C3-C11	114.3
C4-C3-C11	111.2
C3-C4-S5	114.2
C4-S5-C6	96.4
S5-C6-C7	113.8
S5-C6-C10	111.1
C7-C6-C10	105.6
C6-C7-C8	105.6
C7-C8-S9	107.0
C8-S9-C10	93.5